Computed conformers (gas phase, atoms numbered as in the SMILES, hydrogens last, machine-learned potential, ±0.1 kcal/mol):

CC(C)(C)c1ccc(N)c(Cc2ccccn2)c1:

| conformer | shape | energy above the lowest (kcal/mol) |
| --- | --- | --- |
| 1 | C1-C2-C5-C6 -2°; C7-C8-N9-H30 145°; C8-C10-C11-C12 80°; C10-C11-C12-C13 91°; hydrogen bond N9-H···N17 2.10 Å | 0.00 |
| 2 | C1-C2-C5-C6 -180°; C7-C8-N9-H30 144°; C8-C10-C11-C12 81°; C10-C11-C12-C13 95°; hydrogen bond N9-H···N17 2.10 Å | 0.03 |
| 3 | C1-C2-C5-C6 -178°; C7-C8-N9-H30 -16°; C8-C10-C11-C12 -80°; C10-C11-C12-C13 -92°; hydrogen bond N9-H···N17 2.10 Å | 0.03 |

CC(C)(C)c1ccc(/N=N/[C@@H]2CCCCCN2)c(NO)c1:

| conformer | shape | energy above the lowest (kcal/mol) |
| --- | --- | --- |
| 1 | C1-C2-C5-C6 1°; C7-C8-N9-N10 179°; N9-N10-C11-C12 173°; C8-C18-N19-O20 155°; C18-N19-O20-H46 122°; hydrogen bond N19-H···N10 1.97 Å | 0.00 |
| 2 | C1-C2-C5-C6 121°; C7-C8-N9-N10 179°; N9-N10-C11-C12 -96°; C8-C18-N19-O20 157°; C18-N19-O20-H46 121°; hydrogen bond N19-H···N10 1.99 Å | 0.04 |
| 3 | C1-C2-C5-C6 -178°; C7-C8-N9-N10 15°; N9-N10-C11-C12 -102°; C8-C18-N19-O20 -146°; C18-N19-O20-H46 -124° | 0.70 |
| 4 | C1-C2-C5-C6 0°; C7-C8-N9-N10 -12°; N9-N10-C11-C12 -2°; C8-C18-N19-O20 148°; C18-N19-O20-H46 125° | 1.06 |
| 5 | C1-C2-C5-C6 179°; C7-C8-N9-N10 177°; N9-N10-C11-C12 -118°; C8-C18-N19-O20 158°; C18-N19-O20-H46 121°; hydrogen bond N19-H···N10 1.98 Å | 1.12 |

CC(C)(C)c1ccc(NC(=O)[C@@]2(NN)CS2)nn1:

| conformer | shape | energy above the lowest (kcal/mol) |
| --- | --- | --- |
| 1 | C1-C2-C5-C6 121°; C7-C8-N9-C10 -12°; C8-N9-C10-O11 1°; N9-C10-C12-N13 -177°; C10-C12-N13-N14 -173° | 0.00 |
| 2 | C1-C2-C5-C6 118°; C7-C8-N9-C10 -9°; C8-N9-C10-O11 5°; N9-C10-C12-N13 25°; C10-C12-N13-N14 75° | 0.10 |
| 3 | C1-C2-C5-C6 -177°; C7-C8-N9-C10 12°; C8-N9-C10-O11 -2°; N9-C10-C12-N13 62°; C10-C12-N13-N14 -173° | 1.88 |
| 4 | C1-C2-C5-C6 1°; C7-C8-N9-C10 -1°; C8-N9-C10-O11 -1°; N9-C10-C12-N13 33°; C10-C12-N13-N14 -68° | 2.35 |
| 5 | C1-C2-C5-C6 -178°; C7-C8-N9-C10 -2°; C8-N9-C10-O11 -1°; N9-C10-C12-N13 21°; C10-C12-N13-N14 85° | 3.30 |

CC(C)(C)c1ccc(N[C@@H]2CO[C@@H]2N)cn1:

| conformer | shape | energy above the lowest (kcal/mol) |
| --- | --- | --- |
| 1 | C1-C2-C5-C6 -1°; C7-C8-N9-C10 18°; C8-N9-C10-C11 -84°; O12-C13-N14-H33 81° | 0.00 |
| 2 | C1-C2-C5-C6 180°; C7-C8-N9-C10 19°; C8-N9-C10-C11 -84°; O12-C13-N14-H33 80° | 1.02 |
| 3 | C1-C2-C5-C6 121°; C7-C8-N9-C10 7°; C8-N9-C10-C11 177°; O12-C13-N14-H33 -54° | 1.94 |
| 4 | C1-C2-C5-C6 -179°; C7-C8-N9-C10 168°; C8-N9-C10-C11 -59°; O12-C13-N14-H33 -32°; hydrogen bond N9-H···N14 2.24 Å | 2.51 |

CC(C)(C)c1ccc(N[C@@H]2CO[C@H]2N)cn1:

| conformer | shape | energy above the lowest (kcal/mol) |
| --- | --- | --- |
| 1 | C1-C2-C5-C6 121°; C7-C8-N9-C10 8°; C8-N9-C10-C11 171°; O12-C13-N14-H33 44° | 0.00 |
| 2 | C1-C2-C5-C6 0°; C7-C8-N9-C10 -176°; C8-N9-C10-C11 174°; O12-C13-N14-H33 45° | 0.66 |
| 3 | C1-C2-C5-C6 -177°; C7-C8-N9-C10 -160°; C8-N9-C10-C11 -85°; O12-C13-N14-H33 47° | 1.09 |
| 4 | C1-C2-C5-C6 121°; C7-C8-N9-C10 -17°; C8-N9-C10-C11 63°; O12-C13-N14-H33 47° | 1.81 |
| 5 | C1-C2-C5-C6 0°; C7-C8-N9-C10 162°; C8-N9-C10-C11 66°; O12-C13-N14-H33 46° | 2.45 |

CC(C)(C)c1ccc(NN)c2cnncc12:

| conformer | shape | energy above the lowest (kcal/mol) |
| --- | --- | --- |
| 1 | C1-C2-C5-C6 0°; C7-C8-N9-N10 -17°; C8-N9-N10-H29 82° | 0.00 |
| 2 | C1-C2-C5-C6 0°; C7-C8-N9-N10 12°; C8-N9-N10-H29 92° | 0.70 |
| 3 | C1-C2-C5-C6 -118°; C7-C8-N9-N10 -111°; C8-N9-N10-H29 -92° | 2.29 |
| 4 | C1-C2-C5-C6 0°; C7-C8-N9-N10 122°; C8-N9-N10-H29 157° | 2.60 |